# Computed electron affinities of radicals (gas phase, 298.15 K, from a machine-learned potential, ±0.5 kcal/mol)

radical	anion	electron affinity (kcal/mol)
CN=C(C[NH])OC	CN=C(C[NH-])OC	25.7
N#C[C](Cl)CCC1CC1	N#C[C-](Cl)CCC1CC1	40.7
COC(=O)[CH]Cc1cccc(C(=O)O)c1	COC(=O)[CH-]Cc1cccc(C(=O)O)c1	45.5
COC(=O)CCc1cccc(C([O])=O)c1	COC(=O)CCc1cccc(C(=O)[O-])c1	83.4